## Computed enthalpies of homolysis (gas phase, 298.15 K, machine-learned potential, ±2 kJ/mol)

### C=CC(OC(C)=O)C(F)(F)F

bond,radicals formed,enthalpy of homolysis (kJ/mol)
C-F,C=CC(OC(C)=O)[C](F)F + [F],531.8
C-H,[CH]=CC(OC(C)=O)C(F)(F)F + [H],469.9
C-H,C=[C]C(OC(C)=O)C(F)(F)F + [H],465.0
C-O,C=CC([O])C(F)(F)F + C[C]=O,424.9
C-C,[CH]=C + CC(=O)O[CH]C(F)(F)F,420.0
C-H,[CH2]C(=O)OC(C=C)C(F)(F)F + [H],412.9
C-C,C=CC(O[C]=O)C(F)(F)F + [CH3],400.9
C-H,C=C[C](OC(C)=O)C(F)(F)F + [H],368.8
C-C,C=C[CH]OC(C)=O + F[C](F)F,338.4
C-O,C=C[CH]C(F)(F)F + CC([O])=O,305.1

### CC=C(O)CCC

bond,radicals formed,enthalpy of homolysis (kJ/mol)
C-H,C[C]=C(O)CCC + [H],459.9
C-O,CC=[C]CCC + [OH],455.5
C-C,[CH3] + [CH]=C(O)CCC,427.3
C-C,CC=[C]O + [CH2]CC,425.4
C-H,[CH2]CCC(O)=CC + [H],424.8
C-H,C[CH]CC(O)=CC + [H],415.8
C-C,[CH2]CC(O)=CC + [CH3],376.2
C-H,CC=C(O)[CH]CC + [H],366.9
C-H,[CH2]C=C(O)CCC + [H],356.7
O-H,CC=C([O])CCC + [H],336.3
C-C,[CH2]C(O)=CC + [CH2]C,315.0

### CC(=O)Nc1cscc1O

bond,radicals formed,enthalpy of homolysis (kJ/mol)
C-H,CC(=O)Nc1cs[c]c1O + [H],500.3
C-H,CC(=O)Nc1[c]scc1O + [H],492.9
C-N,CC([NH])=O + Oc1[c]csc1,483.9
C-O,CC(=O)Nc1[c]csc1 + [OH],477.4
C-H,[CH2]C(=O)Nc1cscc1O + [H],415.3
N-H,CC(=O)[N]c1cscc1O + [H],384.6
C-C,[CH3] + O=[C]Nc1cscc1O,378.9
C-N,C[C]=O + [NH]c1cscc1O,333.5
O-H,CC(=O)Nc1cscc1[O] + [H],331.9